# Conformers of CS[C@H]1CN[C@]2(Cl)[C@H]1[C@]2(F)NNC(C)C, computed (isolated molecules, atoms numbered as in the SMILES, hydrogens last, machine-learned potential, ±0.4 kJ/mol)

conformer,shape,ΔE (kJ/mol)
1,C1-S2-C3-C4 167°; C8-C9-N11-N12 -150°; C9-N11-N12-C13 158°; N11-N12-C13-C14 57°,0.0
2,C1-S2-C3-C4 66°; C8-C9-N11-N12 -150°; C9-N11-N12-C13 157°; N11-N12-C13-C14 -179°,3.8
3,C1-S2-C3-C4 63°; C8-C9-N11-N12 70°; C9-N11-N12-C13 45°; N11-N12-C13-C14 -170°,4.2
4,C1-S2-C3-C4 63°; C8-C9-N11-N12 -157°; C9-N11-N12-C13 161°; N11-N12-C13-C14 52°,5.1
5,C1-S2-C3-C4 -178°; C8-C9-N11-N12 -129°; C9-N11-N12-C13 -84°; N11-N12-C13-C14 171°,11.7